## Calculated conformers (isolated molecules, atoms numbered as in the SMILES, hydrogens last, ±0.1 kcal/mol)

### CC(=O)Cc1nccc(CN)n1

conformer: shape | energy above the lowest (kcal/mol)
- 1: C1-C2-C4-C5 -180°; C2-C4-C5-N6 -96°; C8-C9-C10-N11 129°; C9-C10-N11-H22 -62° | 0.00
- 2: C1-C2-C4-C5 36°; C2-C4-C5-N6 -106°; C8-C9-C10-N11 14°; C9-C10-N11-H22 77° | 0.18
- 3: C1-C2-C4-C5 38°; C2-C4-C5-N6 -103°; C8-C9-C10-N11 -18°; C9-C10-N11-H22 -75° | 0.18
- 4: C1-C2-C4-C5 -35°; C2-C4-C5-N6 -76°; C8-C9-C10-N11 -130°; C9-C10-N11-H22 -53° | 0.50
- 5: C1-C2-C4-C5 -38°; C2-C4-C5-N6 102°; C8-C9-C10-N11 179°; C9-C10-N11-H22 -57° | 0.65

### CC(=O)Cc1nccc(S(C)(=O)=O)n1

- 1: C1-C2-C4-C5 176°; C2-C4-C5-N6 -95°; C8-C9-S10-C11 132° | 0.00
- 2: C1-C2-C4-C5 -88°; C2-C4-C5-N6 81°; C8-C9-S10-C11 -137° | 1.07
- 3: C1-C2-C4-C5 32°; C2-C4-C5-N6 82°; C8-C9-S10-C11 135° | 1.12

### CC(=O)Nc1ccnc(-c2ccccc2)n1

- 1: C1-C2-N4-C5 180°; C2-N4-C5-C6 0°; N8-C9-C10-C11 -180° | 0.00
- 2: C1-C2-N4-C5 -179°; C2-N4-C5-C6 0°; N8-C9-C10-C11 180° | 0.05
- 3: C1-C2-N4-C5 -1°; C2-N4-C5-C6 -180°; N8-C9-C10-C11 -180° | 3.10
- 4: C1-C2-N4-C5 1°; C2-N4-C5-C6 -1°; N8-C9-C10-C11 0° | 4.37
- 5: C1-C2-N4-C5 -176°; C2-N4-C5-C6 -179°; N8-C9-C10-C11 -179° | 7.53

### CC(=O)Nc1ccnc(C#N)n1

- 1: C1-C2-N4-C5 -177°; C2-N4-C5-C6 1° | 0.00
- 2: C1-C2-N4-C5 -1°; C2-N4-C5-C6 -180° | 3.82
- 3: C1-C2-N4-C5 0°; C2-N4-C5-C6 0° | 5.32

### CC(=O)Nc1ccnc(C(C)(C)C)n1

- 1: C1-C2-N4-C5 179°; C2-N4-C5-C6 0°; N8-C9-C10-C11 87° | 0.00
- 2: C1-C2-N4-C5 0°; C2-N4-C5-C6 -180°; N8-C9-C10-C11 179° | 2.81
- 3: C1-C2-N4-C5 3°; C2-N4-C5-C6 -17°; N8-C9-C10-C11 -177° | 4.04
- 4: C1-C2-N4-C5 1°; C2-N4-C5-C6 0°; N8-C9-C10-C11 94° | 4.30
- 5: C1-C2-N4-C5 -178°; C2-N4-C5-C6 177°; N8-C9-C10-C11 121° | 7.56

### CC(=O)Nc1ccnc(C(C)C)n1

- 1: C1-C2-N4-C5 178°; C2-N4-C5-C6 0°; N8-C9-C10-C11 62° | 0.00
- 2: C1-C2-N4-C5 -178°; C2-N4-C5-C6 0°; N8-C9-C10-C11 -118° | 0.09
- 3: C1-C2-N4-C5 -1°; C2-N4-C5-C6 -180°; N8-C9-C10-C11 -119° | 3.15
- 4: C1-C2-N4-C5 1°; C2-N4-C5-C6 177°; N8-C9-C10-C11 -148° | 3.29
- 5: C1-C2-N4-C5 0°; C2-N4-C5-C6 180°; N8-C9-C10-C11 61° | 3.39